**Vibrations, computed (gas phase, harmonic)**

O=C(/C=C\C(F)F)CBr, C5H5BrF2O

Harmonic vibrations (cm^-1): 21, 24, 62, 116, 164, 237, 310, 377, 441, 464, 549, 612, 716, 731, 810, 831, 918, 1011, 1080, 1093, 1105, 1137, 1222, 1241, 1252, 1364, 1392, 1462, 1466, 1700, 1754, 3101, 3172, 3183, 3192, 3194
Zero-point energy: 59.3 kcal/mol
Entropy at 298.15 K (vibrations below 60 cm^-1 counted as 60): 419.0 J/(mol K)
Rotational constants (GHz): 2.710, 0.413, 0.385

O=C(/C=C/C(F)F)C[N+](=O)[O-], C5H5F2NO3

Harmonic vibrations (cm^-1): 20, 29, 40, 81, 98, 129, 175, 298, 371, 416, 452, 467, 551, 592, 621, 694, 788, 857, 880, 962, 996, 1003, 1104, 1116, 1161, 1178, 1220, 1283, 1326, 1347, 1378, 1410, 1427, 1452, 1613, 1706, 1766, 3108, 3110, 3184, 3190, 3193
Zero-point energy: 66.9 kcal/mol
Entropy at 298.15 K (vibrations below 60 cm^-1 counted as 60): 444.6 J/(mol K)
Rotational constants (GHz): 1.865, 0.494, 0.449